Geometry (calculated, isolated molecules, Å, at the energy minimum)

C1CS[C@]23CCC[C@@H]2COCC[C@@H]3C1, C12H20OS:

34
C12H20OS
C 0.128 0.694 1.038
C -0.200 -0.032 2.350
O 2.337 0.988 -1.307
C -0.139 0.642 -1.517
H -1.082 -2.540 1.405
H 1.475 -0.383 -2.486
S 0.441 -1.738 -0.280
C -0.007 -2.358 1.359
H -2.316 0.726 0.091
C 2.067 1.857 -0.226
H 3.018 2.342 -0.007
H 0.149 -1.854 3.433
H -2.264 -0.975 0.527
C 1.249 0.626 -2.136
C -1.165 0.046 -2.500
H 0.492 -3.322 1.442
C 0.431 -1.418 2.472
H 1.359 2.644 -0.509
H 2.245 0.228 1.105
C -1.893 -0.245 -0.189
C -2.269 -0.589 -1.631
H -0.689 -0.709 -3.126
H -2.279 -1.668 -1.767
H 1.226 1.282 -3.015
H -0.428 1.678 -1.316
C -0.361 -0.098 -0.184
H 1.780 1.734 1.886
C 1.600 1.102 1.010
H -1.284 -0.128 2.450
H -1.554 0.816 -3.166
H 1.519 -1.342 2.463
H -0.460 1.622 1.028
H -3.261 -0.217 -1.884
H 0.134 0.588 3.184

Rotational constants (GHz): 0.789, 0.698, 0.501

CC(C)(C)[C@H](N)[C@]1(O)CC[C@@H]([N+](=O)[O-])[C@@H]([N+](=O)[O-])N1, C10H20N4O5:

39
C10H20N4O5
H 3.745 1.962 1.724
C -1.828 0.244 -1.777
H 3.491 0.271 2.129
O 0.469 -1.250 -0.838
O -1.272 -3.509 -0.108
C 2.040 1.109 0.714
H -1.051 1.615 -0.295
H -2.258 1.048 -2.368
H 0.101 1.138 -1.546
H 0.268 0.718 1.848
C -0.696 0.780 -0.900
C -2.889 -0.357 -0.885
H 3.219 -0.415 -0.310
N 1.289 -1.076 1.764
H -3.306 0.408 -0.227
N -4.094 -0.859 -1.635
N -1.921 -2.694 -0.744
H 0.608 -2.053 -0.324
C 2.981 1.211 1.921
O -2.289 -2.822 -1.895
H 2.255 0.570 -1.394
H -0.889 -1.520 1.467
C -2.328 -1.418 0.041
H 2.439 1.515 2.820
H 3.705 1.243 -0.641
C 0.864 0.172 1.112
O -4.863 -1.572 -1.008
H 0.985 2.625 -0.484
C 2.843 0.594 -0.480
N -1.251 -0.871 0.778
H -1.453 -0.512 -2.463
C -0.142 -0.295 0.024
H 2.093 -1.463 1.287
H 2.414 3.199 0.349
H 0.935 2.903 1.257
O -4.255 -0.475 -2.776
H 1.579 -0.899 2.715
H -3.092 -1.799 0.713
C 1.553 2.536 0.435

Rotational constants (GHz): 0.804, 0.234, 0.208